**Geometry, computed (isolated molecules, Å, at the energy minimum)**

35
C12H16N4OSSi
S -0.69 -0.63 -2.24
H -3.69 -0.47 -0.47
H 2.82 2.33 -1.24
C 1.75 2.47 -1.31
N 0.72 -1.34 -2.77
H -1.11 1.49 1.89
N -0.42 2.11 -0.35
H -3.78 0.46 1.03
H -2.61 -2.04 2.58
H -2.89 1.11 -0.35
H -1.08 -2.73 2.02
C 1.16 3.11 -2.36
C -3.13 0.20 0.19
H 2.73 -3.27 1.41
C -0.49 -1.07 -0.62
H 1.74 3.51 -3.18
C -0.65 0.51 2.02
H 2.48 -3.73 -0.30
C 0.69 -1.78 -0.60
H 1.43 0.05 2.52
Si -1.59 -0.63 0.83
C 0.91 1.96 -0.30
N -0.99 2.75 -1.37
C 1.48 1.22 0.82
C 2.48 -2.91 0.41
O 1.19 -2.32 0.53
H 2.56 1.15 0.82
C -1.99 -2.23 1.70
C 0.82 0.59 1.81
C -0.23 3.23 -2.35
N 1.34 -1.92 -1.78
H -0.86 0.16 3.04
H -2.54 -2.90 1.04
H -0.76 3.73 -3.15
H 3.21 -2.17 0.09
SMILES: COc1nnsc1[Si](C)(C)C/C=C\c1cccnn1

26
C10H14N2
H -0.73 -1.09 -3.13
C -1.13 0.45 1.23
H -0.48 -1.60 -0.20
H 2.18 0.17 1.80
H 0.15 1.25 -1.31
N 1.34 -2.15 0.77
H 2.14 -0.19 -0.79
C 1.16 0.54 1.86
C 0.40 0.38 -1.93
N -0.41 2.07 2.84
H 1.56 -2.90 0.13
H -2.24 1.19 -1.75
C -0.85 -0.20 -2.52
C -1.36 1.50 2.11
C -2.08 0.31 -2.35
H -2.94 -0.15 -2.82
H -2.36 1.90 2.22
C 0.16 -0.05 1.09
C 1.20 -0.63 -1.12
H 1.59 2.05 3.32
C 0.83 1.58 2.71
H 0.87 -2.56 1.56
C 0.47 -1.17 0.12
H 1.03 0.74 -2.74
H -1.95 0.03 0.66
H 1.45 -1.49 -1.75
SMILES: C=CCC[C@@H](N)c1ccncc1

23
C9H10O4
O 0.97 -1.45 0.04
C 0.11 0.54 -0.38
C -1.82 3.51 0.43
C 0.78 -1.36 -1.30
C 0.56 -0.28 0.61
O -0.35 1.83 -0.27
C 1.66 -3.63 -1.66
H 0.69 0.89 2.35
H 0.99 -2.35 -3.18
H 1.51 -0.67 2.45
H -1.27 -0.34 2.39
H 1.91 -4.44 -2.33
H -0.96 4.16 0.57
C 1.15 -2.49 -2.12
H 0.00 0.22 -2.60
C -1.41 2.08 0.55
O -1.92 1.25 1.25
O -0.49 -0.78 2.73
C 0.25 -0.15 -1.62
C 0.61 -0.17 2.09
H -2.21 3.69 -0.57
H -2.58 3.73 1.17
H 1.82 -3.78 -0.60
SMILES: C=Cc1cc(OC(C)=O)c(CO)o1

24
C9H10BrNO2S
H -1.20 -0.96 -1.82
H 2.06 -0.12 -0.19
C 0.04 -0.84 -0.07
C -0.30 -0.44 -1.48
H 0.52 -0.72 -2.14
C -0.60 -1.79 2.06
H 2.62 -0.72 2.16
N 1.01 -1.87 3.92
H -0.77 3.60 -4.30
S -0.68 1.45 -3.37
H 0.31 1.62 -1.20
C -0.73 3.25 -3.28
H -1.90 -1.65 0.37
C -0.91 -1.45 0.75
O 2.13 -1.59 4.32
C 1.64 -0.91 1.75
H -1.62 3.57 -2.74
O 0.14 -2.41 4.59
C 1.31 -0.58 0.44
C 0.67 -1.51 2.54
H 0.16 3.64 -2.80
H -1.32 -2.26 2.71
Br -2.07 1.63 -0.58
C -0.51 1.06 -1.63
SMILES: CS[C@@H](Br)Cc1ccc([N+](=O)[O-])cc1

11
C3H4Cl2O2
C 0.31 -0.35 0.40
H -2.10 1.34 -0.84
C -1.41 1.17 -0.02
C 1.40 -1.15 -0.24
Cl 0.75 -2.31 -1.42
O 0.09 -0.31 1.58
H 2.08 -0.50 -0.78
Cl -0.77 2.75 0.48
O -0.39 0.35 -0.53
H -1.88 0.72 0.84
H 1.93 -1.71 0.53
SMILES: O=C(CCl)OCCl

25
C7H14F3N
H 0.68 0.58 1.42
H -0.21 -2.43 -1.51
C -0.10 0.22 0.74
H -2.42 0.52 -0.48
H -0.13 2.93 1.15
H 2.49 -0.27 -0.12
C 0.15 2.55 0.15
C 0.81 -2.07 1.00
H 1.45 0.19 -1.48
H -1.50 -1.87 -0.44
H -0.86 -0.80 -1.69
C -0.60 -1.57 -0.97
F 1.74 -1.64 1.88
N -0.50 1.29 -0.17
C 1.71 -0.62 -0.79
F -0.25 -2.46 1.73
C 0.45 -1.00 -0.02
H -2.20 2.21 -0.94
H -0.12 3.30 -0.59
F 1.30 -3.17 0.42
H 1.23 2.42 0.13
H 2.09 -1.46 -1.36
H -2.35 1.77 0.77
H -0.94 -0.09 1.37
C -1.94 1.46 -0.20
SMILES: CN(C)CC(C)(C)C(F)(F)F